Computed conformers (isolated molecules, atoms numbered as in the SMILES, hydrogens last, ±0.4 kJ/mol)

**N#Cc1ccc(CO/C=C\C2CC2)cc1**

conformer: shape, ΔE (kJ/mol)
1: C5-C6-C7-O8 -19°; C6-C7-O8-C9 -73°; C7-O8-C9-C10 155°; C9-C10-C11-C12 146°, 0.0
2: C5-C6-C7-O8 164°; C6-C7-O8-C9 -74°; C7-O8-C9-C10 151°; C9-C10-C11-C12 149°, 0.0
3: C5-C6-C7-O8 20°; C6-C7-O8-C9 72°; C7-O8-C9-C10 -157°; C9-C10-C11-C12 -145°, 0.0
4: C5-C6-C7-O8 27°; C6-C7-O8-C9 71°; C7-O8-C9-C10 -180°; C9-C10-C11-C12 -142°, 1.2
5: C5-C6-C7-O8 -166°; C6-C7-O8-C9 72°; C7-O8-C9-C10 -169°; C9-C10-C11-C12 -42°, 7.3

**O=S(=O)(Nc1cccnc1)C1CCC1**

1: O1-S2-N4-C5 -171°; S2-N4-C5-C6 -58°; O1-S2-C11-C12 -56°, 0.0
2: O1-S2-N4-C5 -172°; S2-N4-C5-C6 -58°; O1-S2-C11-C12 41°, 2.8
3: O1-S2-N4-C5 -168°; S2-N4-C5-C6 129°; O1-S2-C11-C12 -57°, 5.4
4: O1-S2-N4-C5 -162°; S2-N4-C5-C6 68°; O1-S2-C11-C12 -39°, 11.5

**COc1cccc(CC(=O)O)c1**

1: C1-O2-C3-C4 180°; C6-C7-C8-C9 118°; C7-C8-C9-O10 86°; C8-C9-O11-H21 177°, 0.0
2: C1-O2-C3-C4 180°; C6-C7-C8-C9 87°; C7-C8-C9-O10 -99°; C8-C9-O11-H21 -177°, 1.8
3: C1-O2-C3-C4 0°; C6-C7-C8-C9 91°; C7-C8-C9-O10 93°; C8-C9-O11-H21 176°, 2.4
4: C1-O2-C3-C4 2°; C6-C7-C8-C9 -81°; C7-C8-C9-O10 7°; C8-C9-O11-H21 -179°, 3.6

**FC(F)(F)Oc1nnn[nH]1**

1: F1-C2-O5-C6 62°; C2-O5-C6-N7 -1°, 0.0
2: F1-C2-O5-C6 -180°; C2-O5-C6-N7 -179°, 7.9

11
FC(F)(F)Oc1nnn[nH]1 conformer 1, 0.0 kJ/mol
F 1.5600 1.6549 0.6266
C 1.7658 0.5686 -0.0888
F 1.6935 0.8716 -1.3685
F 2.9625 0.0915 0.1788
O 0.8815 -0.4349 0.2455
C -0.4286 -0.2032 0.0536
N -1.0373 0.8568 -0.3898
N -2.3650 0.5211 -0.3669
N -2.5422 -0.6742 0.0666
N -1.3130 -1.1619 0.3425
H -1.1770 -2.0903 0.7004

11
FC(F)(F)Oc1nnn[nH]1 conformer 2, 7.9 kJ/mol
F -2.8789 -0.0777 -0.6118
C -1.5909 0.1377 -0.6383
F -1.3603 1.4490 -0.6524
F -1.0795 -0.3628 -1.7605
O -1.0549 -0.4534 0.4641
C 0.2787 -0.3625 0.6544
N 0.8755 -0.9086 1.6724
N 2.1922 -0.5924 1.5113
N 2.3848 0.1077 0.4518
N 1.1693 0.2709 -0.1191
H 1.0639 0.7921 -0.9717